Heats of reaction (computed, gas phase, 298.15 K, ±2 kJ/mol)

{"reaction": "CN(CS)C(=O)CBr + N = CN(CS)C(=O)CN + Br", "type": "exchange of bromine for amino", "heat_of_reaction_kj_per_mol": 8, "gibbs_energy_of_reaction_kj_per_mol": 8}
{"reaction": "CN(CS)C(=O)CBr + C = CCBr + CN(C=O)CS", "type": "exchange of groups with methane", "heat_of_reaction_kj_per_mol": 14, "gibbs_energy_of_reaction_kj_per_mol": 4}
{"reaction": "COCC(=O)C=CCS + C#N = COCC(O)(C#N)C=CCS", "type": "addition of hydrogen cyanide to the carbonyl group", "heat_of_reaction_kj_per_mol": -45, "gibbs_energy_of_reaction_kj_per_mol": 4}
{"reaction": "COCC(=O)C=CCS + C = C=CCS + COCC(C)=O", "type": "exchange of groups with methane", "heat_of_reaction_kj_per_mol": 20, "gibbs_energy_of_reaction_kj_per_mol": 10}
{"reaction": "NC(=O)Nc1ccco1 + O[N+](=O)[O-] = NC(=O)Nc1cc([N+](=O)[O-])co1 + O", "type": "nitration of the aromatic ring with nitric acid", "heat_of_reaction_kj_per_mol": -111, "gibbs_energy_of_reaction_kj_per_mol": -106}
{"reaction": "NC(=O)Nc1ccco1 + O = NC(=O)O + Nc1ccco1", "type": "hydrolysis of the C(=O)-N bond", "heat_of_reaction_kj_per_mol": 3, "gibbs_energy_of_reaction_kj_per_mol": -4}
{"reaction": "CCCC(O)C=O + ClCl = CCC(Cl)C(O)C=O + Cl", "type": "chlorination of a saturated carbon", "heat_of_reaction_kj_per_mol": -128, "gibbs_energy_of_reaction_kj_per_mol": -124}
{"reaction": "CCCC(O)C=O + OO = CCCC(O)C(=O)O + O", "type": "oxidation of the C(=O)-H group with hydrogen peroxide", "heat_of_reaction_kj_per_mol": -367, "gibbs_energy_of_reaction_kj_per_mol": -361}